Calculated conformers (gas phase, atoms numbered as in the SMILES, hydrogens last, from a machine-learned potential, ±0.4 kJ/mol):

CC(C)(C)CO[C@@H](N)c1ccccc1N:

conformer: shape | ΔE (kJ/mol)
1: C1-C2-C5-O6 59°; C2-C5-O6-C7 179°; C5-O6-C7-N8 156°; O6-C7-N8-H28 67°; O6-C7-C9-C10 -11°; hydrogen bond N15-H···N8 2.26 Å | 0.00
2: C1-C2-C5-O6 -59°; C2-C5-O6-C7 -174°; C5-O6-C7-N8 172°; O6-C7-N8-H28 70°; O6-C7-C9-C10 128°; hydrogen bond N15-H···O6 2.09 Å | 1.18
3: C1-C2-C5-O6 -62°; C2-C5-O6-C7 -180°; C5-O6-C7-N8 65°; O6-C7-N8-H28 81°; O6-C7-C9-C10 125°; hydrogen bond N15-H···O6 2.11 Å | 7.17
4: C1-C2-C5-O6 -60°; C2-C5-O6-C7 109°; C5-O6-C7-N8 84°; O6-C7-N8-H28 -58°; O6-C7-C9-C10 -6°; hydrogen bond N15-H···N8 2.18 Å | 7.75
5: C1-C2-C5-O6 -62°; C2-C5-O6-C7 171°; C5-O6-C7-N8 -69°; O6-C7-N8-H28 -63°; O6-C7-C9-C10 -118°; hydrogen bond N15-H···O6 2.15 Å | 11.25

OC(O)CF:

1: H6-O1-C2-O3 51°; O1-C2-O3-H8 69°; O1-C2-C4-F5 -72° | 0.00
2: H6-O1-C2-O3 -74°; O1-C2-O3-H8 76°; O1-C2-C4-F5 -64° | 4.11
3: H6-O1-C2-O3 58°; O1-C2-O3-H8 63°; O1-C2-C4-F5 177° | 4.25
4: H6-O1-C2-O3 -50°; O1-C2-O3-H8 -69°; O1-C2-C4-F5 171° | 4.98
5: H6-O1-C2-O3 -72°; O1-C2-O3-H8 72°; O1-C2-C4-F5 61° | 23.54

[N-]=[N+]=Nc1cccc(C[N+](=O)[O-])c1:

1: N2-N3-C4-C5 -179°; C7-C8-C9-N10 95°; C8-C9-N10-O11 86° | 0.00
2: N2-N3-C4-C5 0°; C7-C8-C9-N10 -85°; C8-C9-N10-O11 -90° | 0.17